Tautomeric equilibria, computed (isolated molecules, 298.15 K, ±0.018 eV)

| tautomer A | tautomer B | ΔH (A to B) (eV) | ΔG (A to B) (eV) | B at equilibrium (%) |
| --- | --- | --- | --- | --- |
| CCNC(=O)C(N)C=O | CCNC(=O)C(=N)CO | 0.197 | 0.178 | <1 |
| CCNC(=O)C(N)C=O | CCN=C(O)C(N)=CO | 0.492 | 0.530 | <1 |
| CCNC(=O)C(N)C=O | CCNC(O)C(=N)C=O | 1.107 | 1.105 | <1 |
| CCNC(=O)C(N)C=O | CCNC(=O)C(N)=CO | 0.217 | 0.198 | <1 |
| CCNC(=O)C(N)CC | CCNC(O)C(=N)CC | 0.870 | 0.880 | <1 |
| CCNC(=O)C(N)CC | CC=C(N)C(O)NCC | 1.107 | 1.097 | <1 |
| CCNC(=O)C(N)CC | CCN=C(O)C(N)CC | 0.577 | 0.582 | <1 |
| CCNC(=O)C(N)CC | CCNC(O)=C(N)CC | 1.075 | 1.068 | <1 |